Calculated reaction energies (gas phase, 298.15 K, ±0.03 eV)

| reaction | type | heat of reaction (eV) | Gibbs energy of reaction (eV) |
| --- | --- | --- | --- |
| NCCOC(=O)NCO + O ⇌ NCCOC(=O)O + NCO | hydrolysis of the C(=O)-N bond | 0.354 | 0.290 |
| NCCOC(=O)NCO + ClCl ⇌ NCC(Cl)OC(=O)NCO + Cl | chlorination of a saturated carbon | -1.351 | -1.321 |
| NCCOC(=O)NCO ⇌ NCCOC(=O)NC=O + [H][H] | loss of hydrogen from the alcohol | 0.414 | 0.030 |
| NCCOC(=O)NCO + C ⇌ CCOC(=O)NCO + CN | exchange of groups with methane | 0.194 | 0.107 |
| NCCOC(=O)NCO + O ⇌ NCCO + O=C(O)NCO | hydrolysis of the C(=O)-O bond | 0.092 | 0.046 |
| NCCOC(=O)NCO + ClCl ⇌ NCCOC(=O)NC(O)Cl + Cl | chlorination of a saturated carbon | -1.373 | -1.322 |
| NCCOC(=O)NCO + C ⇌ CCN + COC(=O)NCO | exchange of groups with methane | 0.244 | 0.145 |
| NCNC(=O)OCCc1ccccc1 + O[N+](=O)[O-] ⇌ NCNC(=O)OCCc1ccccc1[N+](=O)[O-] + O | nitration of the aromatic ring with nitric acid | -1.246 | -1.157 |
| NCNC(=O)OCCc1ccccc1 + O[N+](=O)[O-] ⇌ NCNC(=O)OCCc1ccc([N+](=O)[O-])cc1 + O | nitration of the aromatic ring with nitric acid | -1.282 | -1.212 |
| NCNC(=O)OCCc1ccccc1 + ClCl ⇌ NCNC(=O)OCCc1cccc(Cl)c1 + Cl | chlorination of the aromatic ring | -1.278 | -1.246 |
| NCNC(=O)OCCc1ccccc1 + O ⇌ NCNC(=O)O + OCCc1ccccc1 | hydrolysis of the C(=O)-O bond | 0.143 | 0.062 |
| NCNC(=O)OCCc1ccccc1 + ClCl ⇌ NCNC(=O)OC(Cl)Cc1ccccc1 + Cl | chlorination of a saturated carbon | -1.318 | -1.277 |
| NCNC(=O)OCCc1ccccc1 + ClCl ⇌ NC(Cl)NC(=O)OCCc1ccccc1 + Cl | chlorination of a saturated carbon | -1.356 | -1.324 |
| NCNC(=O)OCCc1ccccc1 + C ⇌ CCOC(=O)NCN + Cc1ccccc1 | exchange of groups with methane | 0.129 | -0.015 |
| NCNC(=O)OCCc1ccccc1 + C ⇌ CCc1ccccc1 + COC(=O)NCN | exchange of groups with methane | 0.258 | 0.122 |
| NCNC(=O)OCCl + ClCl ⇌ NC(Cl)NC(=O)OCCl + Cl | chlorination of a saturated carbon | -1.308 | -1.281 |
| NCNC(=O)OCCl + O ⇌ NCNC(=O)O + OCCl | hydrolysis of the C(=O)-O bond | 0.040 | -0.019 |
| NCNC(=O)OCCl + O ⇌ NCN + O=C(O)OCCl | hydrolysis of the C(=O)-N bond | 0.457 | 0.429 |
| NCNC(=O)OCCl + O ⇌ NCNC(=O)OCO + Cl | exchange of chlorine for hydroxyl | -0.112 | -0.071 |
| NCNC(=O)OCCl + ClCl ⇌ NCNC(=O)OC(Cl)Cl + Cl | chlorination of a saturated carbon | -1.097 | -1.074 |
| NCNC(=O)OCF + O ⇌ NCN + O=C(O)OCF | hydrolysis of the C(=O)-N bond | 0.442 | 0.425 |
| NCNC(=O)OCF + ClCl ⇌ NCNC(=O)OC(F)Cl + Cl | chlorination of a saturated carbon | -1.192 | -1.166 |
| NCNC(=O)OCF + O ⇌ NCNC(=O)O + OCF | hydrolysis of the C(=O)-O bond | 0.002 | -0.042 |
| NCNC(=O)OCF + ClCl ⇌ NC(Cl)NC(=O)OCF + Cl | chlorination of a saturated carbon | -1.319 | -1.279 |
| NCNC(=O)OCc1ccccc1 + C ⇌ COC(=O)NCN + Cc1ccccc1 | exchange of groups with methane | 0.189 | 0.033 |
| NCNC(=O)OCc1ccccc1 + ClCl ⇌ NC(Cl)NC(=O)OCc1ccccc1 + Cl | chlorination of a saturated carbon | -1.355 | -1.324 |
| NCNC(=O)OCc1ccccc1 + ClCl ⇌ NCNC(=O)OC(Cl)c1ccccc1 + Cl | chlorination of a saturated carbon | -1.234 | -1.209 |
| NCNC(=O)OCc1ccccc1 + O[N+](=O)[O-] ⇌ NCNC(=O)OCc1ccccc1[N+](=O)[O-] + O | nitration of the aromatic ring with nitric acid | -1.216 | -1.134 |
| NCNC(=O)OCc1ccccc1 + O[N+](=O)[O-] ⇌ NCNC(=O)OCc1cccc([N+](=O)[O-])c1 + O | nitration of the aromatic ring with nitric acid | -1.270 | -1.202 |
| NCNC(=O)OCc1ccccc1 + ClCl ⇌ NCNC(=O)OCc1ccccc1Cl + Cl | chlorination of the aromatic ring | -1.255 | -1.226 |
| NCNC(=O)OCc1ccccc1 + O ⇌ NCN + O=C(O)OCc1ccccc1 | hydrolysis of the C(=O)-N bond | 0.408 | 0.363 |
| NCNC(=O)OCc1ccccc1 + ClCl ⇌ NCNC(=O)OCc1cccc(Cl)c1 + Cl | chlorination of the aromatic ring | -1.277 | -1.247 |
| NCOC(=O)NCC(F)(F)F + ClCl ⇌ NC(Cl)OC(=O)NCC(F)(F)F + Cl | chlorination of a saturated carbon | -1.315 | -1.274 |
| NCOC(=O)NCC(F)(F)F + ClCl ⇌ NCOC(=O)NC(Cl)C(F)(F)F + Cl | chlorination of a saturated carbon | -1.146 | -1.109 |
| NCOC(=O)NCC(F)(F)F + O ⇌ NCO + O=C(O)NCC(F)(F)F | hydrolysis of the C(=O)-O bond | 0.159 | 0.099 |
| NCOC(=O)NCC(F)(F)F + O ⇌ NCC(F)(F)F + NCOC(=O)O | hydrolysis of the C(=O)-N bond | 0.241 | 0.188 |
| NCOC(=O)NCC(F)(F)F + C ⇌ CC(F)(F)F + CNC(=O)OCN | exchange of groups with methane | 0.017 | -0.060 |
| NCOC(=O)NCC(F)(F)F + C ⇌ CCNC(=O)OCN + FC(F)F | exchange of groups with methane | 0.316 | 0.226 |
| NCOC(=O)NCC(N)=O + C ⇌ CC(N)=O + CNC(=O)OCN | exchange of groups with methane | 0.203 | 0.027 |
| NCOC(=O)NCC(N)=O + O ⇌ NC(=O)CNC(=O)O + NCO | hydrolysis of the C(=O)-O bond | 0.156 | 0.103 |
| NCOC(=O)NCC(N)=O + C ⇌ CCNC(=O)OCN + NC=O | exchange of groups with methane | 0.399 | 0.264 |
| NCOC(=O)NCC(N)=O + O ⇌ N + NCOC(=O)NCC(=O)O | hydrolysis of the C(=O)-N bond | 0.182 | 0.174 |
| NCOC(=O)NCC(N)=O + ClCl ⇌ NC(=O)CNC(=O)OC(N)Cl + Cl | chlorination of a saturated carbon | -1.328 | -1.285 |
| NCOC(=O)NCC(N)=O + ClCl ⇌ NCOC(=O)NC(Cl)C(N)=O + Cl | chlorination of a saturated carbon | -1.252 | -1.240 |
| NCOC(=O)NCC(N)=O + O ⇌ NCC(N)=O + NCOC(=O)O | hydrolysis of the C(=O)-N bond | 0.325 | 0.251 |
| NCOC(=O)NCC=O + O ⇌ NCOC(=O)NCC(O)O | hydration of the carbonyl group | -0.390 | 0.107 |
| NCOC(=O)NCC=O + CO ⇌ COC(O)CNC(=O)OCN | addition of methanol to the carbonyl group | -0.551 | -0.017 |
| NCOC(=O)NCC=O + C#N ⇌ N#CC(O)CNC(=O)OCN | addition of hydrogen cyanide to the carbonyl group | -0.666 | -0.176 |
| NCOC(=O)NCC=O + C ⇌ C=O + CCNC(=O)OCN | exchange of groups with methane | 0.461 | 0.369 |
| NCOC(=O)NCC=O + ClCl ⇌ NCOC(=O)NC(Cl)C=O + Cl | chlorination of a saturated carbon | -1.191 | -1.187 |
| NCOC(=O)NCC=O + NO ⇌ NCOC(=O)NCC=NO + O | oxime formation | -0.481 | -0.433 |
| NCOC(=O)NCC=O + OO ⇌ NCOC(=O)NCC(=O)O + O | oxidation of the C(=O)-H group with hydrogen peroxide | -3.716 | -3.679 |
| NCOC(=O)NCC=O + O ⇌ NCO + O=CCNC(=O)O | hydrolysis of the C(=O)-O bond | 0.158 | 0.078 |